Computed electron affinities of radicals (isolated molecules, 298.15 K, ±0.019 eV):

| radical | anion | electron affinity (eV) |
| --- | --- | --- |
| [O]B(O)C(=O)C=O | O=CC(=O)B([O-])O | 3.486 |
| O=CC(=O)C(=O)[CH]CO | O=CC(=O)C(=O)[CH-]CO | 3.098 |
| O=CC(=O)[C]1CC1 | O=CC(=O)[C-]1CC1 | 2.246 |
| O=CC(=O)[C]1CO1 | O=CC(=O)[C-]1CO1 | 2.095 |